**Computed conformers (gas phase, atoms numbered as in the SMILES, hydrogens last, ±0.4 kJ/mol)**

CN(C)[C@@H](O)C(=O)OCCl:

| conformer | shape | energy above the lowest (kJ/mol) |
| --- | --- | --- |
| 1 | C1-N2-C4-O5 66°; N2-C4-O5-H18 101°; N2-C4-C6-O7 -111°; C4-C6-O8-C9 -175°; C6-O8-C9-Cl10 83°; hydrogen bond O5-H···O7 2.12 Å | 0.0 |
| 2 | C1-N2-C4-O5 160°; N2-C4-O5-H18 108°; N2-C4-C6-O7 -103°; C4-C6-O8-C9 -173°; C6-O8-C9-Cl10 84°; hydrogen bond O5-H···O7 2.10 Å | 6.7 |
| 3 | C1-N2-C4-O5 68°; N2-C4-O5-H18 102°; N2-C4-C6-O7 -109°; C4-C6-O8-C9 -179°; C6-O8-C9-Cl10 179°; hydrogen bond O5-H···O7 2.12 Å | 8.4 |
| 4 | C1-N2-C4-O5 -69°; N2-C4-O5-H18 -45°; N2-C4-C6-O7 81°; C4-C6-O8-C9 175°; C6-O8-C9-Cl10 -84° | 10.0 |
| 5 | C1-N2-C4-O5 -70°; N2-C4-O5-H18 112°; N2-C4-C6-O7 -107°; C4-C6-O8-C9 -177°; C6-O8-C9-Cl10 -177°; hydrogen bond O5-H···O7 2.07 Å | 14.6 |

CN(C)[C@@H](O)C(=O)OCc1ccccc1:

| conformer | shape | energy above the lowest (kJ/mol) |
| --- | --- | --- |
| 1 | C1-N2-C4-O5 64°; N2-C4-O5-H23 108°; N2-C4-C6-O7 -114°; C4-C6-O8-C9 -171°; C6-O8-C9-C10 78°; hydrogen bond O5-H···O7 2.05 Å | 0.0 |
| 2 | C1-N2-C4-O5 -62°; N2-C4-O5-H23 108°; N2-C4-C6-O7 -115°; C4-C6-O8-C9 -173°; C6-O8-C9-C10 79°; hydrogen bond O5-H···O7 2.05 Å | 0.0 |
| 3 | C1-N2-C4-O5 65°; N2-C4-O5-H23 105°; N2-C4-C6-O7 -111°; C4-C6-O8-C9 -172°; C6-O8-C9-C10 76°; hydrogen bond O5-H···O7 2.07 Å | 0.6 |
| 4 | C1-N2-C4-O5 157°; N2-C4-O5-H23 117°; N2-C4-C6-O7 -113°; C4-C6-O8-C9 -177°; C6-O8-C9-C10 171°; hydrogen bond O5-H···O7 2.03 Å | 11.4 |
| 5 | C1-N2-C4-O5 -62°; N2-C4-O5-H23 90°; N2-C4-C6-O7 76°; C4-C6-O8-C9 173°; C6-O8-C9-C10 -87° | 11.5 |